**Vibrations (calculated, gas phase, harmonic)**

CC(=O)[C@H]1CCC(=O)[C@H](C#N)C1, C9H11NO2

Harmonic vibrations (cm^-1): 40, 65, 83, 112, 128, 161, 189, 221, 292, 330, 375, 415, 453, 467, 546, 581, 601, 624, 724, 753, 812, 873, 902, 935, 966, 976, 995, 1037, 1049, 1101, 1128, 1157, 1182, 1198, 1248, 1266, 1279, 1319, 1331, 1350, 1363, 1378, 1394, 1417, 1472, 1479, 1485, 1491, 1507, 1772, 1792, 2287, 3026, 3040, 3045, 3046, 3068, 3097, 3102, 3116, 3119, 3130, 3166
Zero-point energy: 491 kJ/mol
Entropy at 298.15 K (vibrations below 60 cm^-1 counted as 60): 451.0 J/(mol K)
Rotational constants (GHz): 1.480, 0.641, 0.568

CC(=O)[C@H]1CCC(=O)[C@@H](C#N)C1, C9H11NO2

Harmonic vibrations (cm^-1): 27, 61, 96, 103, 117, 166, 179, 240, 292, 326, 357, 394, 450, 454, 508, 588, 604, 606, 698, 756, 834, 866, 905, 922, 971, 981, 1026, 1058, 1068, 1093, 1114, 1139, 1165, 1197, 1249, 1272, 1286, 1317, 1334, 1350, 1362, 1389, 1393, 1412, 1472, 1479, 1486, 1496, 1510, 1776, 1794, 2302, 3010, 3030, 3037, 3045, 3051, 3064, 3105, 3111, 3116, 3127, 3168
Zero-point energy: 490 kJ/mol
Entropy at 298.15 K (vibrations below 60 cm^-1 counted as 60): 453.4 J/(mol K)
Rotational constants (GHz): 1.550, 0.612, 0.481

c1ccc(CCC[C@H]2CCS2)cc1, C12H16S

Harmonic vibrations (cm^-1): 22, 39, 48, 89, 103, 149, 204, 253, 352, 367, 395, 412, 451, 494, 546, 588, 629, 635, 710, 712, 754, 763, 819, 844, 860, 877, 925, 933, 964, 986, 988, 1004, 1010, 1015, 1022, 1050, 1070, 1095, 1125, 1136, 1161, 1172, 1189, 1199, 1208, 1232, 1254, 1262, 1286, 1316, 1327, 1340, 1356, 1376, 1388, 1408, 1480, 1486, 1486, 1492, 1502, 1504, 1533, 1632, 1653, 3020, 3027, 3041, 3053, 3060, 3070, 3077, 3079, 3088, 3110, 3145, 3166, 3167, 3184, 3193, 3206
Zero-point energy: 660 kJ/mol
Entropy at 298.15 K (vibrations below 60 cm^-1 counted as 60): 466.8 J/(mol K)
Rotational constants (GHz): 1.574, 0.342, 0.312

CN(C)CC(=O)/N=C\[C@H]1CO1, C7H12N2O2

Harmonic vibrations (cm^-1): 39, 46, 82, 89, 116, 170, 204, 255, 273, 311, 365, 370, 419, 428, 480, 522, 682, 749, 826, 856, 872, 895, 916, 978, 1011, 1064, 1071, 1085, 1124, 1147, 1156, 1158, 1191, 1202, 1244, 1276, 1305, 1307, 1355, 1388, 1445, 1446, 1470, 1491, 1494, 1506, 1509, 1521, 1528, 1738, 1765, 2954, 2961, 2988, 3081, 3083, 3107, 3112, 3116, 3129, 3132, 3185, 3212
Zero-point energy: 502 kJ/mol
Entropy at 298.15 K (vibrations below 60 cm^-1 counted as 60): 451.2 J/(mol K)
Rotational constants (GHz): 1.453, 0.810, 0.648

C=C(C)c1cccnc1S(C)(=O)=O, C9H11NO2S

Harmonic vibrations (cm^-1): 55, 62, 88, 130, 137, 196, 207, 222, 259, 270, 304, 334, 364, 372, 492, 516, 527, 552, 568, 579, 671, 729, 766, 782, 810, 824, 933, 950, 967, 975, 978, 1004, 1030, 1070, 1076, 1097, 1146, 1171, 1188, 1251, 1288, 1336, 1353, 1365, 1410, 1438, 1448, 1451, 1459, 1484, 1488, 1502, 1603, 1626, 1701, 3031, 3070, 3099, 3133, 3152, 3174, 3183, 3188, 3201, 3213, 3246
Zero-point energy: 492 kJ/mol
Entropy at 298.15 K (vibrations below 60 cm^-1 counted as 60): 467.5 J/(mol K)
Rotational constants (GHz): 0.923, 0.777, 0.506

C(=C\n1ccnn1)/c1n[nH]c2c1NCCCC2, C11H14N6

Harmonic vibrations (cm^-1): 23, 44, 56, 80, 95, 141, 184, 208, 237, 248, 301, 348, 360, 407, 426, 443, 493, 503, 528, 602, 648, 679, 697, 707, 720, 742, 778, 788, 820, 845, 857, 870, 878, 916, 958, 961, 962, 996, 1033, 1052, 1088, 1093, 1113, 1134, 1139, 1178, 1185, 1220, 1239, 1252, 1271, 1284, 1317, 1327, 1330, 1337, 1344, 1382, 1386, 1393, 1400, 1438, 1452, 1477, 1486, 1489, 1492, 1500, 1520, 1535, 1579, 1648, 1721, 2970, 3018, 3029, 3032, 3069, 3078, 3084, 3088, 3193, 3222, 3278, 3296, 3579, 3678
Zero-point energy: 670 kJ/mol
Entropy at 298.15 K (vibrations below 60 cm^-1 counted as 60): 503.8 J/(mol K)
Rotational constants (GHz): 1.340, 0.197, 0.174